**Conformers, calculated (isolated molecules, atoms numbered as in the SMILES, hydrogens last, machine-learned potential, ±0.004 eV)**

**CC[C@@H](F)Nc1scnc1C**

| conformer | shape | ΔE (eV) |
| --- | --- | --- |
| 1 | C1-C2-C3-F4 171°; C2-C3-N5-C6 172°; C3-N5-C6-S7 61° | 0.000 |
| 2 | C1-C2-C3-F4 61°; C2-C3-N5-C6 -52°; C3-N5-C6-S7 100° | 0.058 |
| 3 | C1-C2-C3-F4 57°; C2-C3-N5-C6 175°; C3-N5-C6-S7 -37° | 0.074 |
| 4 | C1-C2-C3-F4 170°; C2-C3-N5-C6 174°; C3-N5-C6-S7 -26° | 0.077 |
| 5 | C1-C2-C3-F4 -65°; C2-C3-N5-C6 175°; C3-N5-C6-S7 -37° | 0.089 |

**COc1cccc(C(=O)NC[N+](=O)[O-])c1**

| conformer | shape | ΔE (eV) |
| --- | --- | --- |
| 1 | C1-O2-C3-C4 -179°; C6-C7-C8-O9 160°; C7-C8-N10-C11 -172°; C8-N10-C11-N12 75°; N10-C11-N12-O13 11° | 0.000 |
| 2 | C1-O2-C3-C4 0°; C6-C7-C8-O9 -21°; C7-C8-N10-C11 -172°; C8-N10-C11-N12 77°; N10-C11-N12-O13 10° | 0.034 |
| 3 | C1-O2-C3-C4 0°; C6-C7-C8-O9 -160°; C7-C8-N10-C11 172°; C8-N10-C11-N12 -77°; N10-C11-N12-O13 170° | 0.042 |
| 4 | C1-O2-C3-C4 179°; C6-C7-C8-O9 22°; C7-C8-N10-C11 172°; C8-N10-C11-N12 -76°; N10-C11-N12-O13 -11° | 0.049 |
| 5 | C1-O2-C3-C4 -1°; C6-C7-C8-O9 28°; C7-C8-N10-C11 -168°; C8-N10-C11-N12 86°; N10-C11-N12-O13 -175° | 0.055 |

**COC(=O)C[C@@](N)(C#N)Oc1ccccc1**

| conformer | shape | ΔE (eV) |
| --- | --- | --- |
| 1 | C1-O2-C3-O4 0°; O2-C3-C5-C6 154°; C3-C5-C6-N7 65°; C5-C6-N7-H22 180°; C5-C6-O10-C11 -38°; hydrogen bond N7-H···O4 2.15 Å | 0.000 |
| 2 | C1-O2-C3-O4 1°; O2-C3-C5-C6 -149°; C3-C5-C6-N7 -64°; C5-C6-N7-H22 54°; C5-C6-O10-C11 46°; hydrogen bond N7-H···O4 2.10 Å | 0.082 |
| 3 | C1-O2-C3-O4 0°; O2-C3-C5-C6 -155°; C3-C5-C6-N7 -65°; C5-C6-N7-H22 60°; C5-C6-O10-C11 -59°; hydrogen bond N7-H···O4 2.14 Å | 0.091 |
| 4 | C1-O2-C3-O4 1°; O2-C3-C5-C6 132°; C3-C5-C6-N7 62°; C5-C6-N7-H22 -42°; C5-C6-O10-C11 -171°; hydrogen bond N7-H···O4 2.11 Å | 0.100 |
| 5 | C1-O2-C3-O4 0°; O2-C3-C5-C6 -149°; C3-C5-C6-N7 -61°; C5-C6-N7-H22 -66°; C5-C6-O10-C11 -167°; hydrogen bond N7-H···O4 2.15 Å | 0.108 |

**C=C(CO/C=C/c1ccco1)[C@@H]1CO1**

| conformer | shape | ΔE (eV) |
| --- | --- | --- |
| 1 | C1-C2-C3-O4 124°; C2-C3-O4-C5 177°; C3-O4-C5-C6 2°; C5-C6-C7-C8 -178°; C1-C2-C12-C13 71° | 0.000 |
| 2 | C1-C2-C3-O4 1°; C2-C3-O4-C5 -180°; C3-O4-C5-C6 1°; C5-C6-C7-C8 -179°; C1-C2-C12-C13 71° | 0.028 |
| 3 | C1-C2-C3-O4 16°; C2-C3-O4-C5 78°; C3-O4-C5-C6 -3°; C5-C6-C7-C8 -180°; C1-C2-C12-C13 -41° | 0.047 |
| 4 | C1-C2-C3-O4 -2°; C2-C3-O4-C5 179°; C3-O4-C5-C6 0°; C5-C6-C7-C8 179°; C1-C2-C12-C13 -45° | 0.050 |
| 5 | C1-C2-C3-O4 -125°; C2-C3-O4-C5 -177°; C3-O4-C5-C6 -175°; C5-C6-C7-C8 -179°; C1-C2-C12-C13 70° | 0.057 |